Computed bond lengths and angles of CC(=O)N[C@@H]1C[C@H](C(F)F)CC[C@H]1NN (gas phase, atoms numbered as in the SMILES, hydrogens last)

bond	length (Å)
C1-C2	1.509
C2=O3	1.223
C2-N4	1.355
N4-C5	1.455
C5-C6	1.525
C6-C7	1.524
C7-C8	1.507
C8-F9	1.363
C8-F10	1.362
C7-C11	1.525
C11-C12	1.522
C12-C13	1.523
C13-N14	1.458
N14-N15	1.433
C13-C5	1.538

angle	value (degrees)
C1-C2-O3	121.4
C1-C2-N4	115.7
O3-C2-N4	122.9
C2-N4-C5	124.3
N4-C5-C6	108.3
N4-C5-C13	111.4
C6-C5-C13	111.7
C5-C6-C7	111.3
C6-C7-C8	111.5
C6-C7-C11	110.5
C8-C7-C11	110.9
C7-C8-F9	110.8
C7-C8-F10	110.7
F9-C8-F10	106.6